## Electron affinities of radicals, computed (isolated molecules, 298.15 K, from a machine-learned potential, ±0.02 eV)

radical	anion	electron affinity (eV)
[NH]Nc1cccc(Cl)c1	[NH-]Nc1cccc(Cl)c1	0.834
N[N]c1cccc(Cl)c1	N[N-]c1cccc(Cl)c1	1.487
[NH]Nc1cccc(F)c1	[NH-]Nc1cccc(F)c1	0.769
N[N]c1cccc(F)c1	N[N-]c1cccc(F)c1	1.408
[NH]Nc1cccc(S(=O)(=O)c2cnccn2)c1	[NH-]Nc1cccc(S(=O)(=O)c2cnccn2)c1	1.165
N[N]c1cccc(S(=O)(=O)c2cnccn2)c1	N[N-]c1cccc(S(=O)(=O)c2cnccn2)c1	1.788
[NH]Nc1ccccc1Br	[NH-]Nc1ccccc1Br	0.817
N[N]c1ccccc1Br	N[N-]c1ccccc1Br	1.514
[NH]Nc1ccccc1Cl	[NH-]Nc1ccccc1Cl	0.791
N[N]c1ccccc1Cl	N[N-]c1ccccc1Cl	1.466
[NH]Nc1ccccc1F	[NH-]Nc1ccccc1F	0.703
N[N]c1ccccc1F	N[N-]c1ccccc1F	1.299